# Geometry, calculated (gas phase, Å, at the energy minimum)

## Fc1ncncc1CCC(F)F, C7H7F3N2

Rotational constants (GHz): 1.581, 0.579, 0.500

19
C7H7F3N2
H -1.0295 -1.6842 -1.1891
F 1.1121 2.1878 -0.6205
C -0.0727 -0.7765 2.1115
C -0.9509 -0.6126 -1.3294
F -0.1832 -2.1253 1.9400
C 1.2408 -0.5866 -0.0345
C 0.1388 0.0713 -0.8110
N -1.9415 -0.0229 -2.0102
H -0.9864 -0.3240 1.7276
N -0.8289 2.0636 -1.7314
H 2.2035 -0.2549 -0.4217
H 1.1817 -1.6640 -0.1846
C 1.1891 -0.2781 1.4629
H -2.6132 1.7870 -2.7208
H 2.0266 -0.7548 1.9718
F -0.0242 -0.5474 3.4486
C -1.8264 1.2871 -2.1742
H 1.2563 0.7957 1.6364
C 0.1079 1.4390 -1.0715

## C=CC/C(=N/O)c1ccc(F)cc1, C10H10FNO

Rotational constants (GHz): 1.127, 0.547, 0.421

23
C10H10FNO
H -1.2564 -3.6712 -0.2017
H -1.4931 1.5017 1.1177
H 0.3912 -3.1280 -0.8386
H 2.0151 -0.1928 -0.6564
C -0.4693 -0.7675 -1.9696
C 1.4675 0.7421 2.5217
C -1.2236 -1.8338 -1.2303
H -0.3358 1.5620 3.3200
H 0.5656 -1.0856 -2.1057
F 2.0916 0.7867 3.7093
O -1.1942 2.6702 -1.0746
C 0.1612 1.1894 2.4370
H -0.9064 -0.6024 -2.9541
H -2.2858 -1.6596 -1.0985
C 2.1515 0.2484 1.4274
H -1.6814 3.2518 -1.6622
C 0.1784 0.6503 0.0776
C 1.4914 0.1960 0.2057
C -0.6683 -2.9352 -0.7301
C -0.5094 0.5461 -1.2305
H 3.1712 -0.0886 1.5366
N -1.1834 1.4722 -1.8059
C -0.4777 1.1477 1.2055

## C=CC/C(=N\O)c1ccc(F)cc1, C10H10FNO

Rotational constants (GHz): 1.475, 0.449, 0.353

23
C10H10FNO
C -1.8987 -0.8789 2.4623
H -1.0418 1.0316 -0.7849
H 0.1036 -0.4160 -2.0197
C 1.0723 -0.3916 -1.5239
H -2.1660 -1.3995 3.3696
C -0.7010 -1.1239 1.8091
C -2.4860 0.7408 0.7603
C 0.9065 -0.7012 -0.0586
H 0.2486 1.8024 -2.9674
H 1.6971 -1.1731 -1.9568
C -0.3765 -0.4466 0.6286
H 2.6854 1.0825 -1.2478
H -0.0047 -1.8476 2.2055
H 3.6199 -1.7377 0.5791
O 3.0224 -1.3784 -0.0801
C -1.2818 0.4827 0.1142
F -3.9350 0.2866 2.5484
C -2.7710 0.0513 1.9221
H 1.7146 2.8645 -2.5987
N 1.8522 -1.1761 0.6678
H -3.1912 1.4621 0.3757
C 1.2026 1.9224 -2.4693
C 1.7283 0.9437 -1.7356